Electron affinities of radicals, calculated (gas phase, 298.15 K, ±0.02 eV):

radical	anion	electron affinity (eV)
CSc1cccc(C=CC[NH])c1	CSc1cccc(C=CC[NH-])c1	1.375
Cc1cccc(C=C[CH]C#N)c1	Cc1cccc(C=C[CH-]C#N)c1	1.966
CSc1cccc(C=C[CH]C(=O)O)c1	CSc1cccc(C=C[CH-]C(=O)O)c1	2.115
CSc1cccc(C=C[CH]C=O)c1	CSc1cccc(C=C[CH-]C=O)c1	2.125
CSc1cccc(C=CC[O])c1	CSc1cccc(C=CC[O-])c1	2.394
CSc1cccc(C=CCC([O])=O)c1	CSc1cccc(C=CCC(=O)[O-])c1	3.857